Isomers of C7H9NO2, calculated (isolated molecules, 298.15 K, from a machine-learned potential, ±0.8 kJ/mol):

isomer                            ΔH relative to the lowest isomer listed (kJ/mol)
N#C[C@@H](C[C@H]1CO1)[C@@H]1CO1   4
N#C[C@@H](C[C@@H]1CO1)[C@@H]1CO1  4
N#C[C@@H](C[C@@H]1CO1)[C@H]1CO1   1
N#C[C@@H](C[C@H]1CO1)[C@H]1CO1    0